## Conformers (computed, isolated molecules, atoms numbered as in the SMILES, hydrogens last, ±0.1 kcal/mol)

### C=C[C@@H](CF)OC/C=C/CF

conformer  shape                                                                                      relative energy (kcal/mol)
1          C1-C2-C3-C4 119°; C2-C3-C4-F5 -172°; C2-C3-O6-C7 78°; C3-O6-C7-C8 82°; O6-C7-C8-C9 7°      0.00
2          C1-C2-C3-C4 118°; C2-C3-C4-F5 53°; C2-C3-O6-C7 64°; C3-O6-C7-C8 66°; O6-C7-C8-C9 -122°     0.56
3          C1-C2-C3-C4 118°; C2-C3-C4-F5 54°; C2-C3-O6-C7 69°; C3-O6-C7-C8 -178°; O6-C7-C8-C9 2°      0.92
4          C1-C2-C3-C4 119°; C2-C3-C4-F5 -172°; C2-C3-O6-C7 75°; C3-O6-C7-C8 175°; O6-C7-C8-C9 128°   1.17
5          C1-C2-C3-C4 -117°; C2-C3-C4-F5 -165°; C2-C3-O6-C7 164°; C3-O6-C7-C8 -165°; O6-C7-C8-C9 4°  1.35

### C=C[C@@H](CF)OC/C=C\CF

conformer  shape                                                                                      relative energy (kcal/mol)
1          C1-C2-C3-C4 120°; C2-C3-C4-F5 -64°; C2-C3-O6-C7 69°; C3-O6-C7-C8 71°; O6-C7-C8-C9 -119°    0.00
2          C1-C2-C3-C4 120°; C2-C3-C4-F5 -172°; C2-C3-O6-C7 74°; C3-O6-C7-C8 69°; O6-C7-C8-C9 50°     0.37
3          C1-C2-C3-C4 115°; C2-C3-C4-F5 53°; C2-C3-O6-C7 62°; C3-O6-C7-C8 67°; O6-C7-C8-C9 -125°     1.15
4          C1-C2-C3-C4 120°; C2-C3-C4-F5 55°; C2-C3-O6-C7 70°; C3-O6-C7-C8 -176°; O6-C7-C8-C9 17°     1.68
5          C1-C2-C3-C4 -114°; C2-C3-C4-F5 -165°; C2-C3-O6-C7 163°; C3-O6-C7-C8 -167°; O6-C7-C8-C9 3°  2.30

### C=C(C)C[C@@H](O)[Si](C)(C)C

conformer  shape                                                                      relative energy (kcal/mol)
1          C1-C2-C4-C5 -98°; C2-C4-C5-O6 61°; C4-C5-O6-H19 -44°; C4-C5-Si7-C8 -58°    0.00
2          C1-C2-C4-C5 17°; C2-C4-C5-O6 62°; C4-C5-O6-H19 -49°; C4-C5-Si7-C8 62°      1.14
3          C1-C2-C4-C5 123°; C2-C4-C5-O6 178°; C4-C5-O6-H19 -53°; C4-C5-Si7-C8 -165°  2.30
4          C1-C2-C4-C5 67°; C2-C4-C5-O6 51°; C4-C5-O6-H19 -63°; C4-C5-Si7-C8 55°      2.32
5          C1-C2-C4-C5 82°; C2-C4-C5-O6 -63°; C4-C5-O6-H19 57°; C4-C5-Si7-C8 47°      3.10

### Brc1cccc(/C=C/[C@@H]2CO2)c1

conformer  shape                                  relative energy (kcal/mol)
1          C5-C6-C7-C8 -175°; C7-C8-C9-C10 -152°  0.00
2          C5-C6-C7-C8 172°; C7-C8-C9-C10 68°     0.47
3          C5-C6-C7-C8 -10°; C7-C8-C9-C10 68°     0.61
4          C5-C6-C7-C8 166°; C7-C8-C9-C10 -38°    2.36

### Brc1cccc(/C=C\[C@@H]2CO2)c1

conformer  shape                                  relative energy (kcal/mol)
1          C5-C6-C7-C8 -144°; C7-C8-C9-C10 -136°  0.00
2          C5-C6-C7-C8 -42°; C7-C8-C9-C10 -171°   0.51
3          C5-C6-C7-C8 140°; C7-C8-C9-C10 -166°   0.63
4          C5-C6-C7-C8 146°; C7-C8-C9-C10 -179°   0.71
5          C5-C6-C7-C8 148°; C7-C8-C9-C10 -56°    1.39

### Cc1cnc(/C=C\c2ccno2)cn1

conformer  shape                                 relative energy (kcal/mol)
1          N4-C5-C6-C7 3°; C6-C7-C8-C9 -2°       0.00
2          N4-C5-C6-C7 144°; C6-C7-C8-C9 -21°    1.27
3          N4-C5-C6-C7 -142°; C6-C7-C8-C9 -175°  1.49